Enthalpies of homolysis (computed, gas phase, 298.15 K, ±0.6 kcal/mol)

CC(=O)Oc1ccnc(C(F)(F)F)c1:

bond,radicals formed,enthalpy of homolysis (kcal/mol)
C-O,C[C]=O + [O]c1ccnc(C(F)(F)F)c1,82.6
C-C,[CH3] + O=[C]Oc1ccnc(C(F)(F)F)c1,96.3
C-H,[CH2]C(=O)Oc1ccnc(C(F)(F)F)c1 + [H],98.5
C-O,CC([O])=O + FC(F)(F)c1c[c]ccn1,100.0
C-C,CC(=O)Oc1c[c]ncc1 + F[C](F)F,104.3
C-H,CC(=O)Oc1c[c]nc(C(F)(F)F)c1 + [H],108.6
C-H,CC(=O)Oc1[c]cnc(C(F)(F)F)c1 + [H],114.1
C-H,CC(=O)Oc1[c]c(C(F)(F)F)ncc1 + [H],114.9
C-F,CC(=O)Oc1ccnc([C](F)F)c1 + [F],119.1

N#Cc1ccc2cc(-c3ccccc3)oc2c1:

bond,radicals formed,enthalpy of homolysis (kcal/mol)
C-H,N#Cc1ccc2cc(-c3[c]cccc3)oc2c1 + [H],112.8
C-H,N#Cc1ccc2cc(-c3c[c]ccc3)oc2c1 + [H],113.0
C-H,N#Cc1ccc2cc(-c3cc[c]cc3)oc2c1 + [H],113.2
C-H,N#Cc1c[c]c2cc(-c3ccccc3)oc2c1 + [H],114.1
C-H,N#Cc1[c]cc2cc(-c3ccccc3)oc2c1 + [H],114.9
C-H,N#Cc1[c]c2oc(-c3ccccc3)cc2cc1 + [H],116.8
C-H,N#Cc1ccc2[c]c(-c3ccccc3)oc2c1 + [H],120.2
C-C,N#Cc1ccc2c[c]oc2c1 + [c]1ccccc1,128.5
C-C,[C]#N + [c]1ccc2cc(-c3ccccc3)oc2c1,134.4

Nc1nc(CO)c[nH]1:

bond,radicals formed,enthalpy of homolysis (kcal/mol)
N-H,NC1=NC(CO)=C[N]1 + [H],79.2
C-O,[CH2]c1c[nH]c(N)n1 + [OH],82.4
C-H,Nc1nc([CH]O)c[nH]1 + [H],82.6
N-H,[NH]c1nc(CO)c[nH]1 + [H],83.9
O-H,Nc1nc(C[O])c[nH]1 + [H],105.7
C-C,Nc1n[c]c[nH]1 + [CH2]O,106.7
C-N,[NH2] + OCc1c[nH][c]n1,110.4
C-H,Nc1nc(CO)[c][nH]1 + [H],119.5